# Tautomeric equilibria, calculated (gas phase, 298.15 K, ±0.03 eV)

{"tautomer_a": "C=CC(OC(C)=O)[Si](C)(C)C", "tautomer_b": "C=CC(OC(=C)O)[Si](C)(C)C", "delta_h_a_to_b_ev": 1.130, "delta_g_a_to_b_ev": 1.155}
{"tautomer_a": "C=CC(OC(C)=O)c1ccc(C(F)(F)F)cc1", "tautomer_b": "C=CC(OC(=C)O)c1ccc(C(F)(F)F)cc1", "delta_h_a_to_b_ev": 1.139, "delta_g_a_to_b_ev": 1.158}
{"tautomer_a": "C=CC(OC(C)=O)c1ccc(Cl)cc1", "tautomer_b": "C=CC(OC(=C)O)c1ccc(Cl)cc1", "delta_h_a_to_b_ev": 1.145, "delta_g_a_to_b_ev": 1.163}
{"tautomer_a": "C=CC(OC(C)=O)c1ccc(F)cc1", "tautomer_b": "C=CC(OC(=C)O)c1ccc(F)cc1", "delta_h_a_to_b_ev": 1.139, "delta_g_a_to_b_ev": 1.165}